## Conformers (calculated, isolated molecules, atoms numbered as in the SMILES, hydrogens last, ±0.1 kcal/mol)

### C=C[C@H](OC/C=C\S(C)(=O)=O)C(=O)OC

conformer: shape | energy above the lowest (kcal/mol)
1: C1-C2-C3-O4 -132°; C2-C3-O4-C5 171°; C3-O4-C5-C6 -77°; O4-C5-C6-C7 121°; C6-C7-S8-C9 78° | 0.00
2: C1-C2-C3-O4 -1°; C2-C3-O4-C5 166°; C3-O4-C5-C6 178°; O4-C5-C6-C7 170°; C6-C7-S8-C9 -110° | 0.73
3: C1-C2-C3-O4 -124°; C2-C3-O4-C5 177°; C3-O4-C5-C6 -158°; O4-C5-C6-C7 58°; C6-C7-S8-C9 -92° | 0.90
4: C1-C2-C3-O4 -22°; C2-C3-O4-C5 -72°; C3-O4-C5-C6 176°; O4-C5-C6-C7 96°; C6-C7-S8-C9 -76° | 1.64

### C[Si](C)(C)CC(=N)OCc1ccc(F)cc1

1: C1-Si2-C5-C6 -46°; Si2-C5-C6-N7 102°; C5-C6-O8-C9 170°; C6-O8-C9-C10 -83°; O8-C9-C10-C11 -77° | 0.00
2: C1-Si2-C5-C6 -80°; Si2-C5-C6-N7 -112°; C5-C6-O8-C9 -176°; C6-O8-C9-C10 176°; O8-C9-C10-C11 -73° | 1.38
3: C1-Si2-C5-C6 -180°; Si2-C5-C6-N7 -93°; C5-C6-O8-C9 -176°; C6-O8-C9-C10 177°; O8-C9-C10-C11 -82° | 1.39
4: C1-Si2-C5-C6 177°; Si2-C5-C6-N7 -97°; C5-C6-O8-C9 -180°; C6-O8-C9-C10 -87°; O8-C9-C10-C11 -81° | 1.43
5: C1-Si2-C5-C6 -55°; Si2-C5-C6-N7 102°; C5-C6-O8-C9 177°; C6-O8-C9-C10 -173°; O8-C9-C10-C11 -89° | 1.47

### N#CC[C@H]1CC[C@H](O)C1=O

1: C2-C3-C4-C5 -54°; C6-C7-O8-H19 -148° | 0.00
2: C2-C3-C4-C5 64°; C6-C7-O8-H19 -150° | 0.37
3: C2-C3-C4-C5 -51°; C6-C7-O8-H19 -177° | 2.27
4: C2-C3-C4-C5 171°; C6-C7-O8-H19 -146° | 2.78
5: C2-C3-C4-C5 66°; C6-C7-O8-H19 -175° | 2.80